**Bond dissociation enthalpy by substituent, calculated (isolated molecules, 298.15 K, from a machine-learned potential, ±0.5 kcal/mol)**

substituent: molecule, product, bond dissociation enthalpy (kcal/mol)
isopropyl: CC(=O)Nc1cc(C(C)C)no1, CC(=O)Nc1[c]c(C(C)C)no1 + [H], 122.2
aminomethyl: CC(=O)Nc1cc(CN)no1, CC(=O)Nc1[c]c(CN)no1 + [H], 122.3
dimethylphosphino: CC(=O)Nc1cc(P(C)C)no1, CC(=O)Nc1[c]c(P(C)C)no1 + [H], 122.4
amino: CC(=O)Nc1cc(N)no1, CC(=O)Nc1[c]c(N)no1 + [H], 122.5
methoxycarbonyl: COC(=O)c1cc(NC(C)=O)on1, COC(=O)c1[c]c(NC(C)=O)on1 + [H], 124.2